**Computed geometry and vibrations (gas phase, Å, at the energy minimum)**

**CC(C)c1ccc2ccc(CN)nc2c1, C13H16N2**

31
CC(C)c1ccc2ccc(CN)nc2c1
H 0.875 -4.164 0.299
C 0.825 -1.392 -0.050
C 0.276 -0.303 -0.683
C 0.884 -3.804 -0.731
H 1.568 -2.135 -1.875
C -0.577 0.553 1.435
H -1.817 3.063 -2.610
H -2.066 4.728 -0.236
H 3.092 -2.855 0.671
N -1.776 3.963 -2.147
H 1.098 -2.369 1.865
C -1.817 2.604 1.409
C 1.575 -2.446 -0.827
H -0.118 -0.672 3.150
H -0.148 -3.744 -1.075
C -0.007 -0.569 2.079
H 3.535 -1.583 -0.466
C 3.030 -2.543 -0.372
H -2.373 3.393 1.898
H -1.425 1.492 3.192
H -3.317 3.648 -0.794
H 0.370 -0.175 -1.754
C -2.234 3.798 -0.783
H 3.569 -3.277 -0.971
C -1.622 2.655 0.003
C 0.672 -1.514 1.356
C -0.433 0.687 0.035
N -0.959 1.739 -0.661
H -0.791 4.200 -2.138
C -1.297 1.560 2.119
H 1.409 -4.543 -1.337

Frequencies (harmonic, cm-1): 24, 37, 84, 106, 126, 185, 193, 204, 232, 257, 271, 287, 354, 357, 417, 433, 446, 488, 525, 566, 606, 632, 681, 688, 756, 786, 794, 805, 854, 899, 912, 915, 933, 942, 968, 973, 978, 992, 1001, 1064, 1125, 1139, 1140, 1163, 1176, 1184, 1212, 1226, 1237, 1280, 1319, 1349, 1352, 1369, 1391, 1402, 1406, 1418, 1423, 1466, 1480, 1491, 1493, 1498, 1510, 1516, 1551, 1608, 1652, 1673, 1681, 3029, 3032, 3034, 3040, 3075, 3105, 3110, 3117, 3119, 3170, 3173, 3183, 3188, 3192, 3498, 3571
Zero-point energy: 166.3 kcal/mol
Entropy at 298.15 K (vibrations below 60 cm^-1 counted as 60): 491.8 J/(mol K)
Rotational constants (GHz): 1.298, 0.318, 0.271

**CC(C)c1ccc2ccc(Cl)cc2n1, C12H12ClN**

26
CC(C)c1ccc2ccc(Cl)cc2n1
C 1.135 -0.336 1.822
C 1.525 0.564 0.871
C -0.048 -1.081 1.620
C -1.688 -2.724 2.303
H -0.843 2.362 -1.845
H 2.086 2.188 -1.024
C -0.533 -2.032 2.549
H -2.068 -3.450 3.005
H 0.411 3.540 -2.265
C 0.739 0.732 -0.299
H 1.742 1.724 -3.440
H 1.715 -0.487 2.723
H -0.084 3.333 -0.581
H -2.506 -1.388 -0.734
C 1.155 1.724 -1.359
C 1.409 1.012 -2.685
C 0.095 2.810 -1.520
H 2.171 0.240 -2.582
C -2.396 -2.480 1.106
N -0.367 0.052 -0.516
C -1.962 -1.571 0.180
H 0.491 0.540 -3.031
H 0.022 -2.206 3.461
C -0.769 -0.847 0.424
H 2.424 1.151 0.993
Cl -3.854 -3.370 0.825

Frequencies (harmonic, cm-1): 19, 75, 105, 129, 194, 231, 234, 263, 266, 295, 360, 361, 418, 432, 463, 479, 540, 609, 627, 645, 700, 721, 787, 789, 820, 859, 900, 904, 935, 947, 967, 972, 979, 991, 1090, 1120, 1138, 1146, 1157, 1168, 1216, 1234, 1267, 1306, 1349, 1359, 1397, 1398, 1409, 1415, 1451, 1479, 1492, 1498, 1507, 1520, 1540, 1601, 1642, 1660, 3036, 3037, 3041, 3112, 3114, 3123, 3127, 3178, 3182, 3198, 3216, 3220
Zero-point energy: 131.7 kcal/mol
Entropy at 298.15 K (vibrations below 60 cm^-1 counted as 60): 459.5 J/(mol K)
Rotational constants (GHz): 1.279, 0.327, 0.276

**CC(C)c1ccc2ccc(N)nc2c1, C12H14N2**

28
CC(C)c1ccc2ccc(N)nc2c1
H -1.805 0.632 0.568
C -1.800 -1.943 -0.342
H 2.720 -0.852 -0.787
H -1.161 -2.895 -2.185
N -0.001 2.445 0.874
C 2.349 2.948 0.636
H -2.195 -1.488 -2.429
H -1.475 -2.884 1.588
C -0.639 -0.985 -0.219
C 0.255 1.194 0.391
H -2.467 -3.834 0.474
H -0.232 4.752 1.550
H 1.353 5.264 1.265
N 0.745 4.515 1.543
H 0.819 -2.393 -0.985
C 1.007 3.276 0.993
C 1.728 -0.536 -0.493
C 0.663 -1.393 -0.602
C -1.605 -3.170 0.546
H -0.724 -3.734 0.239
H -2.691 -1.412 0.002
H 3.134 3.679 0.769
C 1.547 0.773 0.005
H -2.892 -3.016 -1.874
C 2.606 1.706 0.143
H 3.611 1.419 -0.140
C -2.027 -2.357 -1.796
C -0.824 0.289 0.266

Frequencies (harmonic, cm-1): 38, 84, 123, 160, 186, 232, 248, 267, 297, 315, 352, 380, 424, 445, 455, 478, 484, 554, 563, 636, 660, 688, 701, 778, 790, 795, 813, 848, 904, 909, 933, 963, 969, 975, 979, 986, 1062, 1125, 1139, 1140, 1164, 1177, 1222, 1237, 1275, 1307, 1348, 1352, 1375, 1392, 1401, 1422, 1423, 1475, 1493, 1497, 1497, 1510, 1516, 1557, 1614, 1637, 1669, 1673, 3032, 3034, 3039, 3105, 3110, 3116, 3118, 3168, 3176, 3183, 3188, 3196, 3579, 3698
Zero-point energy: 148.5 kcal/mol
Entropy at 298.15 K (vibrations below 60 cm^-1 counted as 60): 454.1 J/(mol K)
Rotational constants (GHz): 1.782, 0.373, 0.330

**CC(C)c1ccc2ccc(O)nc2c1, C12H13NO**

27
CC(C)c1ccc2ccc(O)nc2c1
H -3.609 -0.682 -3.527
H 2.934 -0.685 3.198
C 1.952 0.268 1.521
C -0.576 0.374 1.323
H 1.188 -0.543 3.383
C 1.985 -0.743 2.666
C -2.757 -0.565 -2.875
H 3.082 1.779 2.582
C -0.456 -0.322 -1.383
H 1.857 -1.759 2.296
C 0.725 -0.200 -0.619
O -1.361 -1.111 -4.691
H -3.842 -0.051 -1.116
C -1.451 -0.774 -3.388
C -2.871 -0.223 -1.561
H 1.668 -0.384 -1.115
H 1.336 1.949 2.747
H 2.783 0.046 0.847
N -0.350 -0.665 -2.703
C 2.135 1.690 2.050
C -1.738 0.261 0.604
H -0.621 0.642 2.370
H -0.419 -1.213 -4.872
C -1.705 -0.089 -0.765
H -2.696 0.439 1.076
H 2.123 2.417 1.240
C 0.682 0.142 0.714

Frequencies (harmonic, cm-1): 37, 84, 126, 160, 188, 232, 250, 266, 305, 324, 355, 423, 443, 461, 483, 484, 541, 560, 639, 659, 686, 702, 776, 792, 794, 817, 855, 906, 908, 933, 967, 972, 976, 991, 994, 1064, 1131, 1138, 1162, 1174, 1206, 1228, 1238, 1275, 1306, 1348, 1351, 1388, 1392, 1402, 1422, 1423, 1490, 1493, 1496, 1498, 1510, 1517, 1557, 1631, 1659, 1674, 3032, 3034, 3039, 3105, 3110, 3117, 3119, 3170, 3184, 3185, 3190, 3224, 3782
Zero-point energy: 140.9 kcal/mol
Entropy at 298.15 K (vibrations below 60 cm^-1 counted as 60): 448.8 J/(mol K)
Rotational constants (GHz): 1.789, 0.371, 0.329